Conformers (computed, gas phase, atoms numbered as in the SMILES, hydrogens last, from a machine-learned potential, ±0.004 eV)

C=C(CO/C=C/CO)c1ccc(C#N)cc1

conformer  shape                                                                                       energy above the lowest (eV)
1          C1-C2-C3-O4 -128°; C2-C3-O4-C5 -177°; C3-O4-C5-C6 -1°; C5-C6-C7-O8 116°; C6-C7-O8-H25 -54°  0.000
2          C1-C2-C3-O4 -103°; C2-C3-O4-C5 -179°; C3-O4-C5-C6 0°; C5-C6-C7-O8 115°; C6-C7-O8-H25 -53°   0.006
3          C1-C2-C3-O4 0°; C2-C3-O4-C5 179°; C3-O4-C5-C6 -1°; C5-C6-C7-O8 -117°; C6-C7-O8-H25 53°      0.020
4          C1-C2-C3-O4 11°; C2-C3-O4-C5 80°; C3-O4-C5-C6 -6°; C5-C6-C7-O8 -117°; C6-C7-O8-H25 54°      0.039
5          C1-C2-C3-O4 103°; C2-C3-O4-C5 178°; C3-O4-C5-C6 2°; C5-C6-C7-O8 -9°; C6-C7-O8-H25 -67°      0.072

C=C(CO/C=C\CO)c1ccc(C#N)cc1

conformer  shape                                                                                      energy above the lowest (eV)
1          C1-C2-C3-O4 134°; C2-C3-O4-C5 -62°; C3-O4-C5-C6 142°; C5-C6-C7-O8 -115°; C6-C7-O8-H25 60°  0.000
2          C1-C2-C3-O4 129°; C2-C3-O4-C5 -71°; C3-O4-C5-C6 160°; C5-C6-C7-O8 -60°; C6-C7-O8-H25 57°   0.049
3          C1-C2-C3-O4 116°; C2-C3-O4-C5 -60°; C3-O4-C5-C6 146°; C5-C6-C7-O8 -107°; C6-C7-O8-H25 60°  0.061
4          C1-C2-C3-O4 133°; C2-C3-O4-C5 -64°; C3-O4-C5-C6 161°; C5-C6-C7-O8 116°; C6-C7-O8-H25 -56°  0.067
5          C1-C2-C3-O4 107°; C2-C3-O4-C5 -70°; C3-O4-C5-C6 165°; C5-C6-C7-O8 117°; C6-C7-O8-H25 -56°  0.075